Bond strengths (computed, isolated molecules, 298.15 K, ±0.5 kcal/mol)

**C#CCC(=O)CCN**

| bond | radicals formed | bond dissociation enthalpy (kcal/mol) |
| --- | --- | --- |
| C-C | C#C[CH2] + NCC[C]=O | 72.2 |
| C-C | C#CCC([CH2])=O + [CH2]N | 77.8 |
| C-H | C#C[CH]C(=O)CCN + hydrogen atom ([H]) | 84.1 |
| C-N | C#CCC(=O)C[CH2] + amino radical ([NH2]) | 86.9 |
| C-C | C#CC[C]=O + [CH2]CN | 87.0 |
| C-H | C#CCC(=O)C[CH]N + hydrogen atom ([H]) | 92.4 |
| C-H | C#CCC(=O)[CH]CN + hydrogen atom ([H]) | 94.1 |
| N-H | C#CCC(=O)CC[NH] + hydrogen atom ([H]) | 101.0 |
| C-C | [C]#C + [CH2]C(=O)CCN | 118.2 |
| C-H | [C]#CCC(=O)CCN + hydrogen atom ([H]) | 133.6 |

**C#CCC(=O)CSC**

| bond | radicals formed | bond dissociation enthalpy (kcal/mol) |
| --- | --- | --- |
| C-S | C#CCC([CH2])=O + C[S] | 67.3 |
| C-C | C#C[CH2] + CSC[C]=O | 72.4 |
| C-S | C#CCC(=O)C[S] + methyl radical ([CH3]) | 75.0 |
| C-C | C#CC[C]=O + [CH2]SC | 77.9 |
| C-H | C#CCC(=O)[CH]SC + hydrogen atom ([H]) | 83.6 |
| C-H | C#C[CH]C(=O)CSC + hydrogen atom ([H]) | 85.3 |
| C-H | C#CCC(=O)CS[CH2] + hydrogen atom ([H]) | 94.3 |
| C-C | [C]#C + [CH2]C(=O)CSC | 117.8 |
| C-H | [C]#CCC(=O)CSC + hydrogen atom ([H]) | 133.6 |

**C#CCC(=O)OC(C)=O**

| bond | radicals formed | bond dissociation enthalpy (kcal/mol) |
| --- | --- | --- |
| C-C | C#C[CH2] + CC(=O)O[C]=O | 76.8 |
| C-H | C#C[CH]C(=O)OC(C)=O + hydrogen atom ([H]) | 85.9 |
| C-O | C#CC[C]=O + CC([O])=O | 90.0 |
| C-O | C#CCC([O])=O + acetyl radical (C[C]=O) | 90.8 |
| C-C | C#CCC(=O)O[C]=O + methyl radical ([CH3]) | 92.3 |
| C-H | C#CCC(=O)OC([CH2])=O + hydrogen atom ([H]) | 98.7 |
| C-C | [C]#C + [CH2]C(=O)OC(C)=O | 118.7 |
| C-H | [C]#CCC(=O)OC(C)=O + hydrogen atom ([H]) | 133.8 |

**C#CCCC(=O)C(C)C**

| bond | radicals formed | bond dissociation enthalpy (kcal/mol) |
| --- | --- | --- |
| C-C | C#C[CH2] + [CH2]C(=O)C(C)C | 73.2 |
| C-C | C#CCCC(=O)[CH]C + methyl radical ([CH3]) | 79.9 |
| C-C | C#CCC[C]=O + isopropyl radical (C[CH]C) | 82.2 |
| C-C | C#CC[CH2] + CC(C)[C]=O | 84.4 |
| C-H | C#CCCC(=O)[C](C)C + hydrogen atom ([H]) | 87.9 |
| C-H | C#C[CH]CC(=O)C(C)C + hydrogen atom ([H]) | 89.6 |
| C-H | C#CC[CH]C(=O)C(C)C + hydrogen atom ([H]) | 92.9 |
| C-H | C#CCCC(=O)C([CH2])C + hydrogen atom ([H]) | 101.3 |
| C-C | [C]#C + [CH2]CC(=O)C(C)C | 125.2 |
| C-H | [C]#CCCC(=O)C(C)C + hydrogen atom ([H]) | 133.2 |

**C#CCCC(=O)CO**

| bond | radicals formed | bond dissociation enthalpy (kcal/mol) |
| --- | --- | --- |
| C-C | C#C[CH2] + [CH2]C(=O)CO | 72.9 |
| C-H | C#CCCC(=O)[CH]O + hydrogen atom ([H]) | 80.9 |
| C-C | C#CCC[C]=O + [CH2]O | 82.6 |
| C-C | C#CC[CH2] + O=[C]CO | 87.4 |
| C-H | C#C[CH]CC(=O)CO + hydrogen atom ([H]) | 89.7 |
| C-O | C#CCCC([CH2])=O + hydroxyl radical ([OH]) | 89.9 |
| C-H | C#CC[CH]C(=O)CO + hydrogen atom ([H]) | 93.0 |
| O-H | C#CCCC(=O)C[O] + hydrogen atom ([H]) | 108.2 |
| C-C | [C]#C + [CH2]CC(=O)CO | 125.0 |
| C-H | [C]#CCCC(=O)CO + hydrogen atom ([H]) | 133.4 |

**C#CCCC(=O)Cl**

| bond | radicals formed | bond dissociation enthalpy (kcal/mol) |
| --- | --- | --- |
| C-C | C#C[CH2] + [CH2]C(=O)Cl | 74.3 |
| C-Cl | C#CCC[C]=O + chlorine atom ([Cl]) | 84.4 |
| C-C | C#CC[CH2] + O=[C]Cl | 87.6 |
| C-H | C#C[CH]CC(=O)Cl + hydrogen atom ([H]) | 89.9 |
| C-H | C#CC[CH]C(=O)Cl + hydrogen atom ([H]) | 94.4 |
| C-C | [C]#C + [CH2]CC(=O)Cl | 124.8 |
| C-H | [C]#CCCC(=O)Cl + hydrogen atom ([H]) | 133.6 |